Bonds broken and formed (computed, gas phase, 298.15 K, bond dissociation enthalpies in kcal/mol, machine-learned potential, ±0.5 kcal/mol):

CSc1cncc(N(C)C)c1 + Br (hydrogen bromide) → CN(C)c1cncc(Br)c1 + CS (methanethiol): ΔH 4.7 kcal/mol
  broken: C-S in CSc1cncc(N(C)C)c1 85.4, Br-H in Br (hydrogen bromide) 87.2
  formed: C-Br in CN(C)c1cncc(Br)c1 81.8, S-H in CS (methanethiol) 86.1

CSc1cncc(OC(C)=O)c1 + N (ammonia) → CSN + CC(=O)Oc1cccnc1 (3-acetoxypyridine): ΔH 13.2 kcal/mol
  broken: S-C in CSc1cncc(OC(C)=O)c1 86.3, N-H in N (ammonia) 107.2
  formed: S-N in CSN 67.1, C-H in CC(=O)Oc1cccnc1 (3-acetoxypyridine) 113.2

CSc1cncc([N+](=O)[O-])c1 + Br (hydrogen bromide) → CSc1cncc(Br)c1 + O=[NH+][O-]: ΔH 7.2 kcal/mol
  broken: C-N in CSc1cncc([N+](=O)[O-])c1 71.9, Br-H in Br (hydrogen bromide) 87.2
  formed: C-Br in CSc1cncc(Br)c1 81.5, N-H in O=[NH+][O-] 70.4